# Conformers, calculated (gas phase, atoms numbered as in the SMILES, hydrogens last, from a machine-learned potential, ±0.004 eV)

## COC(=O)c1c(Cl)cc2ncncc2c1N

conformer,shape,relative energy (eV)
1,C1-O2-C3-O4 -4°; O2-C3-C5-C6 -37°; C14-C15-N16-H23 -163°; hydrogen bond N16-H···O4 1.93 Å,0.000
2,C1-O2-C3-O4 0°; O2-C3-C5-C6 135°; C14-C15-N16-H23 -23°,0.103
3,C1-O2-C3-O4 1°; O2-C3-C5-C6 141°; C14-C15-N16-H23 34°,0.129

## C=C(/C=C\[SiH3])P(C)C

conformer,shape,relative energy (eV)
1,C1-C2-C3-C4 50°; C1-C2-P6-C7 -15°,0.000
2,C1-C2-C3-C4 158°; C1-C2-P6-C7 107°,0.021
3,C1-C2-C3-C4 -55°; C1-C2-P6-C7 124°,0.024
4,C1-C2-C3-C4 52°; C1-C2-P6-C7 124°,0.025
5,C1-C2-C3-C4 52°; C1-C2-P6-C7 19°,0.063